# Computed isomers of C15H17FO (gas phase, 298.15 K, from a machine-learned potential, ±0.3 kcal/mol)

isomer: ΔH relative to the lowest isomer listed (kcal/mol)
C=CO[C@H](/C=C/C1CCC1)c1ccc(F)cc1: 0.0
C=CO[C@H](/C=C\C1CCC1)c1ccc(F)cc1: 1.2